Reaction energies (computed, isolated molecules, 298.15 K, ±0.6 kcal/mol):

reaction,reaction enthalpy (kcal/mol),ΔG (kcal/mol)
c1cnnnc1 + O[N+](=O)[O-] = O=[N+]([O-])c1ccnnn1 + O,-23.3,-22.5
c1n[nH]c2c1CC2 + O[N+](=O)[O-] = O=[N+]([O-])c1n[nH]c2c1CC2 + O,-26.8,-25.6
c1nc2c([nH]1)CCN2 + ClCl = ClC1CNc2nc[nH]c21 + Cl,-31.3,-30.9
c1nc2c([nH]1)NC2 + ClCl = Clc1nc2c([nH]1)NC2 + Cl,-27.9,-27.4
c1nc2c([nH]1)OCC2 + ClCl = ClC1COc2[nH]cnc21 + Cl,-30.5,-29.8